Computed conformers of CCOB(O)O (gas phase, atoms numbered as in the SMILES, hydrogens last, ±0.1 kcal/mol)

conformer: shape, energy above the lowest (kcal/mol)
- 1: C1-C2-O3-B4 88°; C2-O3-B4-O5 -179°; O3-B4-O5-H12 0°; O3-B4-O6-H13 179°, 0.00
- 2: C1-C2-O3-B4 179°; C2-O3-B4-O5 -180°; O3-B4-O5-H12 0°; O3-B4-O6-H13 -180°, 0.14
- 3: C1-C2-O3-B4 -138°; C2-O3-B4-O5 -179°; O3-B4-O5-H12 0°; O3-B4-O6-H13 179°, 0.34